Relaxed molecules: calculated positions (Å); atoms in the order of the SMILES, hydrogens last

atom  x (Å)  y (Å)  z (Å)
C1    -0.20  -2.37  -0.84
C2    1.10   -2.69  -0.81
C3    2.23   -1.70  -0.96
C4    1.77   -0.42  -1.57
N5    1.70   0.62   -0.84
O6    1.24   1.71   -1.63
C7    0.70   2.73   -0.89
O8    0.36   3.71   -1.47
C9    0.52   2.50   0.59
C10   -0.51  1.43   0.87
C11   -0.25  0.42   1.80
C12   -1.19  -0.57  2.06
C13   -2.39  -0.56  1.37
Cl14  -3.55  -1.81  1.66
C15   -2.68  0.44   0.45
C16   -1.73  1.43   0.20
H17   -0.54  -1.36  -0.97
H18   -0.95  -3.13  -0.70
H19   1.39   -3.72  -0.65
H20   2.68   -1.49  0.01
H21   3.01   -2.13  -1.59
H22   1.46   -0.39  -2.61
H23   1.47   2.22   1.04
H24   0.20   3.46   1.00
H25   0.70   0.40   2.31
H26   -0.98  -1.36  2.77
H27   -3.62  0.43   -0.08
H28   -1.95  2.20   -0.52

SMILES: C=CC/C=N/OC(=O)Cc1ccc(Cl)cc1

---

atom  x (Å)  y (Å)  z (Å)
C1    -1.78  -3.52  -0.50
C2    -1.73  -2.20  -0.64
C3    -0.81  -1.34  0.17
O4    0.17   -0.75  -0.72
C5    1.33   -1.41  -0.85
O6    1.60   -2.45  -0.31
C7    2.25   -0.65  -1.76
C8    2.72   0.64   -1.12
O9    2.54   0.95   0.02
O10   3.40   1.38   -2.01
C11   3.92   2.61   -1.47
C12   -1.49  -0.20  0.90
C13   -0.75  0.92   1.28
C14   -1.35  1.95   1.98
C15   -2.70  1.86   2.31
Cl16  -3.45  3.15   3.19
C17   -3.45  0.75   1.95
C18   -2.83  -0.28  1.24
H19   -1.16  -4.04  0.22
H20   -2.45  -4.12  -1.11
H21   -2.34  -1.69  -1.37
H22   -0.26  -1.97  0.88
H23   3.12   -1.26  -1.99
H24   1.75   -0.40  -2.70
H25   3.11   3.23   -1.11
H26   4.43   3.09   -2.30
H27   4.61   2.40   -0.66
H28   0.30   0.99   1.02
H29   -0.79  2.82   2.28
H30   -4.49  0.69   2.22
H31   -3.41  -1.15  0.96

SMILES: C=C[C@@H](OC(=O)CC(=O)OC)c1ccc(Cl)cc1